Computed geometry of NS(=O)(=O)C#C[C@@]12O[C@@H]3CCO[C@@H]3C[C@H]1[C@H](C(=O)c1cnc[nH]1)O2, C14H15N3O6S (isolated molecules, Å, at the energy minimum)

39
C14H15N3O6S
N 4.517 -3.188 -1.460
S 4.540 -1.790 -0.646
O 5.132 -0.823 -1.496
O 5.030 -2.075 0.655
C 2.894 -1.342 -0.459
C 1.737 -1.026 -0.310
C 0.329 -0.612 -0.115
O -0.172 -1.146 1.061
C 0.539 -0.506 2.155
C -0.353 -0.610 3.373
C -1.297 0.567 3.175
O -0.531 1.575 2.505
C 0.706 1.033 2.045
C 1.004 1.647 0.662
C 0.072 0.869 -0.220
C -0.117 0.548 -1.717
C -1.250 1.254 -2.411
O -1.002 2.226 -3.106
C -2.622 0.832 -2.182
C -3.261 -0.173 -1.479
N -4.615 -0.056 -1.606
C -4.800 1.001 -2.376
N -3.637 1.568 -2.747
O -0.389 -0.845 -1.330
H 4.199 -3.108 -2.414
H 4.126 -3.963 -0.946
H 1.507 -0.996 2.270
H 0.248 -0.480 4.272
H -0.861 -1.570 3.419
H -1.669 0.979 4.110
H -2.144 0.290 2.544
H 1.504 1.301 2.745
H 0.797 2.714 0.706
H 2.050 1.498 0.394
H -0.940 0.989 0.172
H 0.782 0.614 -2.329
H -2.808 -0.962 -0.908
H -5.757 1.385 -2.683
H -3.486 2.379 -3.323

Rotational constants (GHz): 0.335, 0.134, 0.110